Geometry, computed (gas phase, Å, at the energy minimum)

**C[S@@](=O)/C=C\c1ccc(Cl)cc1, C9H9ClOS**

21
C9H9ClOS
C 1.074 3.491 1.035
S 1.099 1.702 0.906
O 1.717 1.200 2.160
C -0.664 1.503 1.036
C -1.315 0.449 0.525
C -0.743 -0.710 -0.171
C 0.483 -1.277 0.190
C 0.988 -2.368 -0.506
C 0.262 -2.900 -1.562
Cl 0.889 -4.257 -2.431
C -0.972 -2.372 -1.923
C -1.470 -1.288 -1.217
H 0.626 3.767 1.988
H 2.107 3.823 0.995
H 0.512 3.902 0.198
H -1.203 2.277 1.570
H -2.396 0.446 0.622
H 1.035 -0.891 1.037
H 1.932 -2.811 -0.224
H -1.528 -2.810 -2.738
H -2.433 -0.875 -1.488

Rotational constants (GHz): 1.838, 0.312, 0.283

**C/C=C/C(=O)CB(O)O, C5H9BO3**

18
C5H9BO3
C 3.203 -0.609 0.846
C 1.758 -0.426 0.527
C 1.258 0.641 -0.106
C -0.171 0.842 -0.408
O -0.508 1.888 -0.951
C -1.178 -0.219 -0.033
B -2.669 0.016 -0.522
O -3.557 -0.989 -0.271
O -3.082 1.141 -1.147
H 3.346 -0.700 1.923
H 3.582 -1.527 0.397
H 3.797 0.228 0.485
H 1.086 -1.217 0.840
H 1.903 1.451 -0.426
H -1.183 -0.304 1.059
H -0.827 -1.193 -0.380
H -4.435 -0.761 -0.585
H -2.322 1.736 -1.248

Rotational constants (GHz): 3.578, 0.736, 0.615